Reaction energies (computed, gas phase, 298.15 K, machine-learned potential, ±0.8 kcal/mol):

reaction                                                                                                        type                                                   ΔH (kcal/mol)  Gibbs energy of reaction (kcal/mol)
COc1cc(C(N)=O)nc(OC)n1 + chlorine (ClCl) ⇌ COc1nc(OC)c(Cl)c(C(N)=O)n1 + hydrogen chloride (Cl)                  chlorination of the aromatic ring                      -20.4          -19.8
COc1cc(C=O)nc(C(C)C)n1 + hydroxylamine (NO) ⇌ COc1cc(C=NO)nc(C(C)C)n1 + water (O)                               oxime formation                                        -14.3          -12.9
COc1cc(C=O)nc(C(C)C)n1 + hydrogen peroxide (OO) ⇌ COc1cc(C(=O)O)nc(C(C)C)n1 + water (O)                         oxidation of the C(=O)-H group with hydrogen peroxide  -88.4          -86.6
COc1cc(Cc2ccccc2)nc(F)n1 + chlorine (ClCl) ⇌ COc1cc(Cc2cccc(Cl)c2)nc(F)n1 + hydrogen chloride (Cl)              chlorination of the aromatic ring                      -29.0          -28.0
COc1cc(Cc2ccccc2)nc(F)n1 + chlorine (ClCl) ⇌ COc1cc(C(Cl)c2ccccc2)nc(F)n1 + hydrogen chloride (Cl)              chlorination of a saturated carbon                     -26.5          -25.6
COc1cc(F)nc(N)n1 + chlorine (ClCl) ⇌ COc1nc(N)nc(F)c1Cl + hydrogen chloride (Cl)                                chlorination of the aromatic ring                      -23.5          -23.0
COc1cc(F)nc(N)n1 + nitric acid (O[N+](=O)[O-]) ⇌ COc1nc(N)nc(F)c1[N+](=O)[O-] + water (O)                       nitration of the aromatic ring with nitric acid        -19.0          -18.9
COc1cc(O)nc(C(C)C)n1 + chlorine (ClCl) ⇌ COc1cc(O)nc(C(C)CCl)n1 + hydrogen chloride (Cl)                        chlorination of a saturated carbon                     -28.9          -28.1
COc1cc(O)nc(C(C)C)n1 + nitric acid (O[N+](=O)[O-]) ⇌ COc1nc(C(C)C)nc(O)c1[N+](=O)[O-] + water (O)               nitration of the aromatic ring with nitric acid        -22.8          -20.9
COc1cc(S(C)(=O)=O)nc(OC(C)=O)n1 + methane (C) ⇌ ethane (CC) + COc1cc(S(C)(=O)=O)nc(OC=O)n1                      exchange of groups with methane                        11.0           10.7
COc1cc(S(C)(=O)=O)nc(OC(C)=O)n1 + chlorine (ClCl) ⇌ CC(=O)Oc1nc(OCCl)cc(S(C)(=O)=O)n1 + hydrogen chloride (Cl)  chlorination of a saturated carbon                     -27.6          -26.7